Calculated torsional profiles (isolated molecules, the rest relaxed at each angle, atoms numbered as in the SMILES, hydrogens last, ±0.004 eV)

**F[C@@H]1N[C@@H]1Oc1ccccc1**

C4-O5-C6-C7 angle (degrees)  torsional energy (eV)
0                            0.000
30                           0.015
60                           0.060
90                           0.084
120                          0.094
150                          0.051
180                          0.001
210                          0.018
240                          0.062
270                          0.085
300                          0.094
330                          0.047

**CP(C)[C@@H]1C[C@@H]1CC#N**

C1-P2-C4-C5 angle (degrees)  torsional energy (eV)
0                            0.264
30                           0.226
60                           0.250
90                           0.300
120                          0.179
150                          0.022
180                          0.006
210                          0.095
240                          0.140
270                          0.160
300                          0.204
330                          0.308